Calculated enthalpies of isomers (gas phase, 298.15 K):

**C9H11NO2 (±0.01 eV)**

isomer	relative enthalpy (eV)
C#CC[C@H](/C=C\C(N)=O)OC=C	0.038
C#CC[C@H](/C=C/C(N)=O)OC=C	0.000

**C8H19NO (±0.02 eV)**

isomer	relative enthalpy (eV)
COCCCCCN(C)C	1.027
CC(C)[C@H](CO)CN(C)C	0.451
CN(C)[C@H](O)CC(C)(C)C	0.188
CC(C)(C)[C@H](CO)CCN	0.130
CC(C)(C)[C@H](CN)CCO	0.000

**C14H19ClFN3O2 (±0.013 eV)**

isomer	relative enthalpy (eV)
CO[C@H](c1ccnnc1)[C@H](Cl)[C@@H]1C[C@H](/C=N\O)CC[C@@H]1F	0.189
CO[C@H](c1ccnnc1)[C@H](Cl)[C@H]1C[C@H](/C=N\O)CC[C@H]1F	0.046
CO[C@H](c1ccnnc1)[C@H](Cl)[C@@H]1C[C@@H](/C=N\O)CC[C@@H]1F	0.041
CO[C@H](c1ccnnc1)[C@H](Cl)[C@H]1C[C@@H](/C=N\O)CC[C@H]1F	0.000

**C17H25FN2O2 (±0.014 eV)**

isomer	relative enthalpy (eV)
CO[C@H](O)C[C@@H](F)[C@H](C)c1cc(C)c(C)c(C#CN(C)C)n1	0.151
CO[C@H](O)C[C@@H](F)[C@@H](C)c1cc(C)c(C)c(C#CN(C)C)n1	0.105
CO[C@H](O)C[C@H](F)[C@@H](C)c1cc(C)c(C)c(C#CN(C)C)n1	0.021
CO[C@H](O)C[C@H](F)[C@H](C)c1cc(C)c(C)c(C#CN(C)C)n1	0.000

**C6H10FN (±0.008 eV)**

isomer	relative enthalpy (eV)
C=C(/C=C\CN)CF	0.149
C=C(/C=C/CN)CF	0.000

**C10H20O3Si (±0.03 eV)**

isomer	relative enthalpy (eV)
C=C[C@H](COC)OC(=O)C[Si](C)(C)C	2.701
C[Si](C)(C)COC(=O)OCC1CCC1	2.649
C[C@H](C[C@H]1CO1)OC(=O)C[Si](C)(C)C	2.581
C=C[C@H](OC(=O)CCCO)[Si](C)(C)C	2.498
CC(=O)C[C@H](O)CC(=O)C[Si](C)(C)C	1.724
C[Si](C)(C)OC(=O)[C@H]1CCC[C@@H](O)C1	0.000

**C6H12N2O2 (±0.009 eV)**

isomer	relative enthalpy (eV)
C/C=N\OC(=O)CN(C)C	0.025
C/C=N/OC(=O)CN(C)C	0.000

**C7H9NO (±0.008 eV)**

isomer	relative enthalpy (eV)
N#CC/C=C/[C@H]1C[C@@H]1O	0.055
N#CC/C=C\[C@H]1C[C@H]1O	0.052
N#CC/C=C/[C@H]1C[C@H]1O	0.037
N#CC/C=C\[C@H]1C[C@@H]1O	0.000